Reaction energies (calculated, isolated molecules, 298.15 K, ±0.9 kcal/mol)

{"reaction": "c1ccc(CCC2CC2)cc1 + nitric acid, O[N+](=O)[O-] → O=[N+]([O-])c1ccccc1CCC1CC1 + water, O", "type": "nitration of the aromatic ring with nitric acid", "heat_of_reaction_kcal_per_mol": -28.9}
{"reaction": "c1ccc(CCC2CC2)cc1 + methane, C → ethylcyclopropane, CCC1CC1 + toluene, Cc1ccccc1", "type": "exchange of groups with methane", "heat_of_reaction_kcal_per_mol": 3.2}
{"reaction": "c1ccc(CCC2CC2)cc1 + chlorine, ClCl → Clc1ccccc1CCC1CC1 + hydrogen chloride, Cl", "type": "chlorination of the aromatic ring", "heat_of_reaction_kcal_per_mol": -30.2}
{"reaction": "c1ccc(CCC2CC2)cc1 + chlorine, ClCl → ClC1(CCc2ccccc2)CC1 + hydrogen chloride, Cl", "type": "chlorination of a saturated carbon", "heat_of_reaction_kcal_per_mol": -31.3}
{"reaction": "c1ccc(Cc2cccc(CCC3CC3)c2)cc1 + hydrogen, [H][H] → CCCCCc1cccc(Cc2ccccc2)c1", "type": "opening of the three-membered ring with hydrogen", "heat_of_reaction_kcal_per_mol": -34.4}
{"reaction": "c1ccc(Cc2cccc(CCC3CC3)c2)cc1 + nitric acid, O[N+](=O)[O-] → O=[N+]([O-])c1ccc(Cc2cccc(CCC3CC3)c2)cc1 + water, O", "type": "nitration of the aromatic ring with nitric acid", "heat_of_reaction_kcal_per_mol": -31.0}
{"reaction": "c1ccc(Cc2cccc(CCC3CC3)c2)cc1 + chlorine, ClCl → Clc1ccccc1Cc1cccc(CCC2CC2)c1 + hydrogen chloride, Cl", "type": "chlorination of the aromatic ring", "heat_of_reaction_kcal_per_mol": -28.6}
{"reaction": "c1ccc(Cc2cccc(CCC3CC3)c2)cc1 + methane, C → ethylcyclopropane, CCC1CC1 + Cc1cccc(Cc2ccccc2)c1", "type": "exchange of groups with methane", "heat_of_reaction_kcal_per_mol": 4.8}